**Calculated electron affinities of radicals (isolated molecules, 298.15 K, ±0.6 kcal/mol)**

{"radical": "[CH2]C(=O)Nc1cccc(N(C)C)n1", "anion": "[CH2-]C(=O)Nc1cccc(N(C)C)n1", "electron_affinity_kcal_per_mol": 44.6}
{"radical": "CC(=O)[N]c1cccc(N(C)C)n1", "anion": "CC(=O)[N-]c1cccc(N(C)C)n1", "electron_affinity_kcal_per_mol": 63.0}